Relaxed molecules, calculated positions (pm). Atoms in the order of the SMILES, hydrogens last

CO[C@H]1C[C@@H]1/C=C/c1cccs1:

atom x y z
C1 342.7 -232.5 -4.0
O2 226.6 -289.1 -61.6
C3 126.3 -194.5 -76.1
C4 -13.4 -244.6 -74.0
C5 37.4 -162.6 42.4
C6 -6.1 -23.8 66.5
C7 -107.0 38.1 3.9
C8 -146.3 176.6 23.0
C9 -252.9 240.0 -36.0
C10 -266.1 375.8 3.1
C11 -169.1 413.9 91.2
S12 -61.6 285.2 126.8
H13 381.7 -151.3 -66.0
H14 321.7 -193.5 96.0
H15 416.9 -311.5 2.7
H16 150.3 -111.6 -142.1
H17 -84.2 -200.5 -142.4
H18 -25.5 -350.3 -56.2
H19 62.2 -220.1 130.7
H20 52.1 31.6 139.6
H21 -167.6 -16.8 -67.4
H22 -319.2 189.7 -104.9
H23 -343.6 442.0 -32.3
H24 -154.9 510.2 137.1

C/C=C/C=C\C=C/C(C)C:

atom x y z
C1 -54.1 384.3 342.9
C2 15.8 256.3 311.0
C3 -4.0 184.5 199.5
C4 66.2 60.7 172.3
C5 52.2 -17.9 63.3
C6 -37.3 7.1 -48.0
C7 -51.0 -70.7 -156.9
C8 21.0 -198.2 -188.2
C9 102.0 -182.5 -316.9
C10 -78.9 -312.9 -202.0
H11 -110.0 376.1 436.2
H12 17.2 465.8 355.7
H13 -123.6 411.8 263.8
H14 87.5 219.7 383.9
H15 -75.5 220.8 126.6
H16 136.9 29.2 248.3
H17 112.8 -107.4 59.0
H18 -98.5 96.2 -43.0
H19 -122.4 -39.1 -232.6
H20 89.8 -222.4 -107.2
H21 154.0 -275.1 -341.2
H22 175.8 -102.8 -307.5
H23 36.3 -157.8 -400.4
H24 -27.5 -406.1 -226.1
H25 -149.9 -292.1 -282.3
H26 -135.4 -327.4 -110.0

FC(F)(F)OCO[SiH2]c1ccc(C(F)(F)F)cc1:

atom x y z
F1 33.6 322.1 330.1
C2 113.1 216.6 329.9
F3 120.9 169.3 454.7
F4 235.7 256.1 295.9
O5 61.5 126.2 244.6
C6 134.3 3.3 230.8
O7 236.7 13.9 139.0
Si8 215.2 69.9 -15.3
C9 59.8 -1.5 -88.4
C10 62.6 -122.2 -159.1
C11 -53.8 -177.9 -210.8
C12 -174.9 -112.5 -191.8
C13 -302.4 -172.6 -243.4
F14 -383.4 -79.4 -295.0
F15 -371.0 -233.5 -145.7
F16 -280.5 -263.6 -338.6
C17 -180.5 7.5 -121.7
C18 -63.6 62.3 -70.7
H19 176.2 -25.5 326.8
H20 58.3 -67.6 198.3
H21 333.7 23.1 -88.5
H22 206.2 216.8 -15.5
H23 156.6 -173.4 -175.0
H24 -50.5 -270.7 -265.9
H25 -275.2 57.7 -108.0
H26 -68.7 155.9 -16.3

C=C(C)CBCc1ccccc1:

atom x y z
C1 163.5 201.6 -168.0
C2 48.7 134.1 -152.4
C3 29.1 -2.9 -209.8
C4 -67.0 192.4 -72.6
B5 7.8 209.6 63.9
C6 18.4 99.2 175.6
C7 -15.8 -42.0 138.7
C8 85.2 -135.7 116.7
C9 55.2 -265.5 76.7
C10 -77.1 -304.0 58.2
C11 -178.9 -211.9 80.9
C12 -148.3 -82.3 120.9
H13 245.9 158.5 -223.2
H14 176.3 301.7 -129.2
H15 120.1 -39.8 -256.9
H16 -2.0 -73.7 -133.1
H17 -50.4 0.2 -284.6
H18 -100.5 286.3 -116.3
H19 -149.4 121.3 -71.6
H20 61.7 313.9 86.4
H21 116.5 103.6 223.3
H22 -51.6 135.9 252.3
H23 188.5 -106.2 130.2
H24 135.0 -336.4 60.0
H25 -100.9 -404.7 27.3
H26 -282.2 -241.1 67.8
H27 -228.2 -11.4 138.7

Clc1cc(-c2cccs2)no1:

atom x y z
Cl1 139.4 -391.4 -222.7
C2 63.4 -250.0 -169.3
C3 89.2 -167.9 -65.1
C4 -12.1 -68.5 -78.0
C5 -34.8 46.8 7.1
C6 37.7 83.4 117.7
C7 -11.5 201.7 178.4
C8 -120.1 251.9 112.3
S9 -163.2 156.8 -23.1
N10 -90.1 -91.6 -181.4
O11 -41.7 -208.4 -240.6
H12 167.1 -177.0 8.1
H13 122.7 27.4 153.9
H14 31.3 247.2 266.3
H15 -177.1 340.1 136.3

CC(=C=O)C1CC1:

atom x y z
C1 130.7 113.6 110.3
C2 8.7 85.0 26.9
C3 -46.3 178.4 -47.5
O4 -94.7 259.8 -115.7
C5 -53.1 -50.3 28.8
C6 10.8 -160.9 -51.3
C7 -122.1 -104.5 -93.0
H8 211.8 46.2 82.5
H9 109.2 98.2 216.1
H10 165.5 215.9 97.4
H11 -95.3 -79.9 124.0
H12 96.8 -134.4 -111.0
H13 12.8 -259.8 -8.2
H14 -210.1 -165.0 -77.9
H15 -124.4 -42.3 -181.3

CC#C[C@H](C=O)/C=C/c1ccc([N+](=O)[O-])cc1:

atom x y z
C1 379.1 300.8 -131.1
C2 235.9 293.0 -104.0
C3 117.2 287.0 -83.7
C4 -25.5 283.1 -53.4
C5 -54.0 365.3 72.4
O6 -151.6 434.5 85.1
C7 -79.5 144.6 -27.1
C8 -4.3 34.7 -16.6
C9 -53.2 -100.7 11.5
C10 40.2 -202.1 34.3
C11 0.4 -332.0 62.1
C12 -135.2 -359.6 66.4
N13 -178.9 -496.7 95.4
O14 -92.4 -580.7 115.0
O15 -299.2 -518.3 98.2
C16 -231.1 -262.0 43.6
C17 -189.5 -132.9 16.1
H18 425.1 379.5 -71.7
H19 396.9 322.4 -236.2
H20 428.2 206.7 -106.8
H21 -83.2 328.8 -134.1
H22 20.5 353.6 152.9
H23 -186.9 140.9 -13.2
H24 103.0 44.5 -29.9
H25 145.7 -178.4 30.4
H26 71.7 -410.8 80.1
H27 -335.6 -288.2 47.3
H28 -264.0 -57.0 -2.8

O=C(NCCl)NCc1ccccc1:

atom x y z
O1 216.9 2.0 162.1
C2 160.4 97.3 112.0
N3 233.6 204.1 61.7
C4 179.4 320.0 4.6
Cl5 107.7 295.9 -162.5
N6 24.6 112.6 105.3
C7 -60.3 1.7 147.4
C8 -92.1 -93.7 35.3
C9 3.7 -185.2 -9.1
C10 -24.7 -270.2 -115.1
C11 -148.9 -265.3 -177.8
C12 -244.7 -174.7 -134.1
C13 -216.1 -89.3 -27.9
H14 329.6 181.0 43.3
H15 97.6 359.0 64.1
H16 256.3 395.0 -8.5
H17 -10.2 166.6 27.6
H18 -7.3 -49.2 227.6
H19 -152.4 43.4 188.0
H20 100.0 -188.5 40.2
H21 50.0 -340.9 -148.6
H22 -170.8 -332.0 -260.0
H23 -341.4 -170.7 -182.1
H24 -291.0 -19.0 6.3